**Calculated bond lengths and angles (gas phase, atoms numbered as in the SMILES, hydrogens last)**

COC(=O)[C@@H]1[C@@H](C)C[C@@H](C(=O)O)CC[C@H]1NC(C)=O

bond     length (Å)
C1-O2    1.433
O2-C3    1.338
C3=O4    1.209
C3-C5    1.514
C5-C6    1.535
C6-C7    1.527
C6-C8    1.530
C8-C9    1.526
C9-C10   1.508
C10=O11  1.204
C10-O12  1.350
C9-C13   1.540
C13-C14  1.524
C14-C15  1.533
C15-N16  1.456
N16-C17  1.357
C17-C18  1.508
C17=O19  1.221
C15-C5   1.539

angle       value (degrees)
C1-O2-C3    114.6
O2-C3-O4    123.3
O2-C3-C5    112.4
O4-C3-C5    124.3
C3-C5-C6    110.9
C3-C5-C15   108.6
C6-C5-C15   115.8
C5-C6-C7    109.0
C5-C6-C8    114.9
C7-C6-C8    109.6
C6-C8-C9    113.4
C8-C9-C10   111.3
C8-C9-C13   114.4
C10-C9-C13  108.1

C[Si](C)(C)c1cnc2c(n1)[C@@H](/N=C/c1nn[nH]n1)C[C@@H]2C(N)=O

bond     length (Å)
C1-Si2   1.867
Si2-C3   1.862
Si2-C4   1.862
Si2-C5   1.887
C5:C6    1.396
C6:N7    1.345
N7:C8    1.324
C8:C9    1.397
C9:N10   1.319
C9-C11   1.507
C11-N12  1.456
N12=C13  1.268
C13-C14  1.462
C14:N15  1.356
N15:N16  1.306
N16:N17  1.321
N17:N18  1.318
C11-C19  1.538
C19-C20  1.539
C20-C21  1.524
C21-N22  1.356
C21=O23  1.216
N10:C5   1.359
N18:C14  1.330
C20-C8   1.507

angle       value (degrees)
C1-Si2-C3   111.0
C1-Si2-C4   111.1
C1-Si2-C5   108.8
C3-Si2-C4   110.7
C3-Si2-C5   107.6
C4-Si2-C5   107.5
Si2-C5-C6   124.6
Si2-C5-N10  115.3
C6-C5-N10   120.2
C5-C6-N7    124.0
C6-N7-C8    114.6
N7-C8-C9    122.3
N7-C8-C20   127.2
C9-C8-C20   110.6